Electron affinities of radicals (computed, gas phase, 298.15 K, ±0.02 eV)

| radical | anion | electron affinity (eV) |
| --- | --- | --- |
| [O]N=CC1CCC(O)(O)N1 | [O-]N=CC1CCC(O)(O)N1 | 1.754 |
| COC(=O)C1CC[C](C#N)C(C(=O)O)C1 | COC(=O)C1CC[C-](C#N)C(C(=O)O)C1 | 1.864 |
| COC(=O)[C]1CCC(C#N)C(C(=O)O)C1 | COC(=O)[C-]1CCC(C#N)C(C(=O)O)C1 | 1.945 |
| ON=CC1CCC(O)(O)[N]1 | ON=CC1CCC(O)(O)[N-]1 | 2.019 |
| C=CC1C(F)N1C=N[O] | C=CC1C(F)N1C=N[O-] | 2.067 |
| [CH2]C(=O)COC(=O)NC | [CH2-]C(=O)COC(=O)NC | 2.161 |
| CC(=N)O[CH]S(C)(=O)=O | CC(=N)O[CH-]S(C)(=O)=O | 2.281 |
| COC(=O)C1CCC(C#N)[C](C(=O)O)C1 | COC(=O)C1CCC(C#N)[C-](C(=O)O)C1 | 2.343 |
| [CH2]S(=O)(=O)COC(C)=N | [CH2-]S(=O)(=O)COC(C)=N | 2.513 |
| COC(=O)C([NH])(C#N)CS(C)(=O)=O | COC(=O)C([NH-])(C#N)CS(C)(=O)=O | 2.579 |
| [O]C1(O)CCC(C=NO)N1 | [O-]C1(O)CCC(C=NO)N1 | 2.686 |
| COC(=O)C(N)(C#N)[CH]S(C)(=O)=O | COC(=O)C(N)(C#N)[CH-]S(C)(=O)=O | 2.818 |
| C[N]C(=O)OCC(C)=O | C[N-]C(=O)OCC(C)=O | 2.954 |
| [CH2]S(=O)(=O)CC(N)(C#N)C(=O)OC | [CH2-]S(=O)(=O)CC(N)(C#N)C(=O)OC | 2.962 |
| [O]B(O)Cc1cccc(Oc2ccccc2)c1 | [O-]B(O)Cc1cccc(Oc2ccccc2)c1 | 3.479 |
| COc1cc(C([NH])=O)ccc1[N+](=O)[O-] | COc1cc(C([NH-])=O)ccc1[N+](=O)[O-] | 3.541 |
| COC(=O)C1CCC(C#N)C(C([O])=O)C1 | COC(=O)C1CCC(C#N)C(C(=O)[O-])C1 | 4.115 |